Reaction energies (computed, gas phase, 298.15 K, ±2 to 4 kJ/mol):

reaction	reaction enthalpy (kJ/mol)
CC(=O)OC(CCO)CCO = C=CC(CCO)OC(C)=O + O	31
CC(=O)OC(CCO)CCO + C = CC(=O)OC(C)CCO + CCO	0
CC(=O)OC(CCO)CCO + O = CC(=O)O + OCCC(O)CCO	4
CC(=O)OC(CCO)CCO + ClCl = CC(=O)OC(CCO)C(Cl)CO + Cl	-127
C1=CC(Oc2ccccc2)CCC1 + ClCl = ClC1C=CC(Oc2ccccc2)CC1 + Cl	-128
C1=CC(Oc2ccccc2)CCC1 + O[N+](=O)[O-] = O=[N+]([O-])c1cccc(OC2C=CCCC2)c1 + O	-131
C1=CC(Oc2ccccc2)CCC1 + Cl = ClC1CCCCC1Oc1ccccc1	-70
C1=CC(Oc2ccccc2)CCC1 + Br = BrC1CCCC(Oc2ccccc2)C1	-81
ClCCCCCCc1ccccc1 + ClCl = ClCCCC(Cl)CCc1ccccc1 + Cl	-134
ClCCCCCCc1ccccc1 + ClCl = ClCCCCCCc1ccccc1Cl + Cl	-127
ClCCCCCCc1ccccc1 + ClCl = ClCCCCCC(Cl)c1ccccc1 + Cl	-129
ClCCCCCCc1ccccc1 + O[N+](=O)[O-] = O=[N+]([O-])c1cccc(CCCCCCCl)c1 + O	-131
NCCC(=O)c1cccc(-c2ccccc2)c1 + O[N+](=O)[O-] = NCCC(=O)c1cc(-c2ccccc2)cc([N+](=O)[O-])c1 + O	-125
NCCC(=O)c1cccc(-c2ccccc2)c1 + C#N = N#CC(O)(CCN)c1cccc(-c2ccccc2)c1	-49
NCCC(=O)c1cccc(-c2ccccc2)c1 + ClCl = NCCC(=O)c1cccc(-c2cccc(Cl)c2)c1 + Cl	-122
NCCC(=O)c1cccc(-c2ccccc2)c1 + C = CCC(=O)c1cccc(-c2ccccc2)c1 + CN	24
CCNC(=O)OCF + C = CC + CNC(=O)OCF	20
CCNC(=O)OCF + ClCl = CCNC(=O)OC(F)Cl + Cl	-121
CCNC(=O)OCF + O = CCN + O=C(O)OCF	44
CCNC(=O)OCF + ClCl = O=C(NCCCl)OCF + Cl	-120
O=CN1CSCCC1Br + ClCl = O=CN1C(Br)CCSC1Cl + Cl	-107
O=CN1CSCCC1Br + N = NC1CCSCN1C=O + Br	14
O=CN1CSCCC1Br + OO = O=C(O)N1CSCCC1Br + O	-344
O=CN1CSCCC1Br + Cl = O=CN1CSCCC1Cl + Br	10
CCCC(=O)N(C)COC + ClCl = CCCC(=O)N(C)COCCl + Cl	-131
CCCC(=O)N(C)COC + C = CC + CCC(=O)N(C)COC	11
CCCC(=O)N(C)COC + O = CCCC(=O)O + CNCOC	19
CCCC(=O)N(C)COC + ClCl = COCN(C)C(=O)CC(C)Cl + Cl	-132
CCP(=O)(O)O + ClCl = O=P(O)(O)CCCl + Cl	-115
CCP(=O)(O)O + ClCl = CC(Cl)P(=O)(O)O + Cl	-107
CCP(=O)(O)O + C = CC + CP(=O)(O)O	6